**Calculated binding of pairs of molecules (gas phase, best geometry found, against the relaxed molecules far apart, ±0.1 kcal/mol)**

| pair | binding energy (kcal/mol) | closest contact |
| --- | --- | --- |
| C1CSCS1 with N (ammonia) | 4.2 | H···N 2.49 Å |